Computed deprotonation enthalpy by substituent (gas phase, 298.15 K, machine-learned potential, ±0.6 kcal/mol):

| substituent | molecule | product | deprotonation enthalpy (kcal/mol) |
| --- | --- | --- | --- |
| carbamoyl | NC(=O)CC(=O)OC(=O)COC(F)(F)F | NC(=O)[CH-]C(=O)OC(=O)COC(F)(F)F | 326.6 |
| dihydroxyboryl | O=C(COC(F)(F)F)OC(=O)CB(O)O | O=C([CH-]B(O)O)OC(=O)COC(F)(F)F | 326.8 |
| difluoromethyl | O=C(COC(F)(F)F)OC(=O)CC(F)F | O=C([CH-]C(F)F)OC(=O)COC(F)(F)F | 333.8 |
| methoxymethyl | COCCC(=O)OC(=O)COC(F)(F)F | COC[CH-]C(=O)OC(=O)COC(F)(F)F | 339.9 |
| cyclobutyl | O=C(COC(F)(F)F)OC(=O)CC1CCC1 | O=C([CH-]C1CCC1)OC(=O)COC(F)(F)F | 343.6 |
| H | CC(=O)OC(=O)COC(F)(F)F | [CH2-]C(=O)OC(=O)COC(F)(F)F | 345.7 |
| dimethylamino | CN(C)CC(=O)OC(=O)COC(F)(F)F | CN(C)[CH-]C(=O)OC(=O)COC(F)(F)F | 346.2 |